# Computed bond lengths and angles of C=C[C@@H](CC)C[C@@H](C=C)COC (gas phase, atoms numbered as in the SMILES, hydrogens last)

| bond | length (Å) |
| --- | --- |
| C1=C2 | 1.332 |
| C2-C3 | 1.499 |
| C3-C4 | 1.532 |
| C4-C5 | 1.521 |
| C3-C6 | 1.531 |
| C6-C7 | 1.531 |
| C7-C8 | 1.500 |
| C8=C9 | 1.332 |
| C7-C10 | 1.521 |
| C10-O11 | 1.412 |
| O11-C12 | 1.407 |

| angle | value (degrees) |
| --- | --- |
| C1-C2-C3 | 125.1 |
| C2-C3-C4 | 110.9 |
| C2-C3-C6 | 110.7 |
| C4-C3-C6 | 110.0 |
| C3-C4-C5 | 113.5 |
| C3-C6-C7 | 114.0 |
| C6-C7-C8 | 111.5 |
| C6-C7-C10 | 110.7 |
| C8-C7-C10 | 110.6 |
| C7-C8-C9 | 124.3 |
| C7-C10-O11 | 109.3 |
| C10-O11-C12 | 111.4 |